# Vibrations, calculated (isolated molecules, harmonic)

## C#CC[C@H]1C[C@H]1/C=C/C(C)(C)C, C12H18

Vibrational wavenumbers, cm⁻¹: 21, 35, 82, 107, 119, 165, 236, 243, 256, 289, 310, 320, 333, 337, 347, 394, 412, 480, 494, 534, 603, 641, 646, 777, 796, 823, 848, 885, 896, 946, 949, 960, 961, 969, 994, 1010, 1044, 1051, 1067, 1077, 1118, 1138, 1154, 1225, 1228, 1245, 1268, 1312, 1322, 1333, 1340, 1396, 1400, 1403, 1426, 1431, 1474, 1486, 1491, 1494, 1501, 1509, 1510, 1526, 1717, 2173, 3021, 3024, 3030, 3047, 3088, 3097, 3101, 3104, 3106, 3108, 3110, 3118, 3144, 3146, 3160, 3171, 3233, 3465
Zero-point energy: 7.213 eV
Entropy at 298.15 K (vibrations below 60 cm^-1 counted as 60): 481.1 J/(mol K)
Rotational constants (GHz): 1.311, 0.548, 0.456

## C#CC[C@H]1C[C@H]1/C=C\C(C)(C)C, C12H18

Vibrational wavenumbers, cm⁻¹: 39, 48, 68, 106, 142, 183, 240, 263, 269, 288, 294, 335, 344, 351, 362, 390, 418, 433, 518, 599, 641, 646, 671, 729, 761, 820, 834, 860, 907, 931, 946, 957, 963, 966, 1005, 1009, 1028, 1051, 1060, 1066, 1132, 1138, 1162, 1229, 1242, 1247, 1262, 1278, 1320, 1344, 1357, 1395, 1401, 1422, 1427, 1459, 1474, 1486, 1492, 1496, 1501, 1511, 1514, 1528, 1700, 2173, 3022, 3024, 3032, 3045, 3087, 3096, 3099, 3103, 3107, 3108, 3116, 3125, 3132, 3134, 3162, 3206, 3229, 3462
Zero-point energy: 7.224 eV
Entropy at 298.15 K (vibrations below 60 cm^-1 counted as 60): 477.5 J/(mol K)
Rotational constants (GHz): 1.252, 0.671, 0.513

## C#CC[C@H]1C[C@@H]1/C=C/C(C)(C)C, C12H18

Vibrational wavenumbers, cm⁻¹: 30, 44, 75, 86, 128, 143, 227, 237, 270, 279, 290, 308, 332, 342, 351, 382, 389, 454, 482, 530, 554, 645, 649, 770, 821, 840, 873, 889, 924, 944, 945, 955, 960, 961, 992, 1005, 1051, 1052, 1055, 1078, 1111, 1151, 1182, 1221, 1243, 1245, 1259, 1294, 1313, 1325, 1336, 1378, 1396, 1401, 1426, 1445, 1477, 1486, 1491, 1494, 1506, 1509, 1510, 1526, 1718, 2174, 3023, 3025, 3030, 3037, 3079, 3099, 3101, 3106, 3106, 3110, 3110, 3112, 3139, 3144, 3154, 3163, 3232, 3463
Zero-point energy: 7.203 eV
Entropy at 298.15 K (vibrations below 60 cm^-1 counted as 60): 487.7 J/(mol K)
Rotational constants (GHz): 2.713, 0.299, 0.294

## C#CC[C@H]1C[C@H]1/C=C/C1CC1, C11H14

Vibrational wavenumbers, cm⁻¹: 29, 46, 93, 109, 128, 154, 246, 281, 335, 344, 368, 397, 481, 526, 592, 642, 647, 779, 795, 804, 831, 844, 862, 891, 906, 927, 966, 977, 985, 1007, 1050, 1058, 1067, 1074, 1118, 1132, 1138, 1154, 1204, 1205, 1221, 1227, 1267, 1289, 1321, 1331, 1397, 1416, 1432, 1473, 1474, 1501, 1513, 1720, 2174, 3046, 3087, 3130, 3136, 3142, 3144, 3148, 3148, 3170, 3171, 3230, 3232, 3244, 3465
Zero-point energy: 5.855 eV
Entropy at 298.15 K (vibrations below 60 cm^-1 counted as 60): 444.9 J/(mol K)
Rotational constants (GHz): 1.687, 0.575, 0.482

## C#CC[C@H]1C[C@H]1/C=C/CC#N, C10H11N

Vibrational wavenumbers, cm⁻¹: 28, 31, 88, 109, 137, 180, 212, 261, 322, 336, 355, 361, 451, 506, 564, 647, 654, 662, 778, 799, 841, 869, 881, 912, 968, 973, 989, 1005, 1040, 1067, 1073, 1126, 1141, 1154, 1228, 1242, 1267, 1298, 1323, 1344, 1370, 1406, 1434, 1474, 1476, 1502, 1725, 2176, 2303, 3047, 3049, 3085, 3087, 3143, 3148, 3157, 3170, 3175, 3234, 3465
Zero-point energy: 4.888 eV
Entropy at 298.15 K (vibrations below 60 cm^-1 counted as 60): 444.8 J/(mol K)
Rotational constants (GHz): 1.406, 0.729, 0.537